Distorted molecules: computed positions (Å), displacements from the relaxed shape (Å), forces (eV/Å, ±0.009) and work on the way back, half of force times distance (eV); atoms in the order of the SMILES, hydrogens last

## CN(C)C[C@H](CO)C1CC1

atom	x (Å)	y (Å)	z (Å)	dx (Å)	dy (Å)	dz (Å)	Fx (eV/Å)	Fy (eV/Å)	Fz (eV/Å)	work (eV)
C1	-2.254	1.011	-0.222	-0.003	0.003	0.024	0.535	-1.305	-0.198	0.005
N2	-0.922	1.389	-0.648	0.009	-0.032	0.052	-0.301	1.286	-1.882	0.071
C3	-1.014	2.062	-1.969	0.024	-0.014	0.025	-1.123	-0.235	0.254	0.009
C4	-0.078	0.271	-0.857	-0.052	-0.001	-0.062	1.952	-0.667	3.894	0.171
C5	0.473	-0.271	0.550	0.031	-0.002	-0.003	-2.457	1.198	-0.615	0.038
C6	1.189	0.775	1.352	0.020	-0.022	-0.013	0.508	1.786	0.459	0.018
O7	0.333	1.893	1.746	0.001	0.028	-0.012	2.109	-1.682	1.916	0.034
C8	1.345	-1.386	0.312	0.003	0.072	-0.015	4.033	-2.948	-1.337	0.090
C9	0.793	-2.812	0.149	0.060	0.002	0.038	-2.654	2.501	0.942	0.059
C10	1.519	-2.436	1.388	0.065	0.070	-0.008	-0.097	-0.293	-0.725	0.011
H11	-2.847	1.879	-0.207	0.057	0.001	-0.010	-0.814	1.047	0.364	0.024
H12	-2.714	0.320	-0.947	-0.013	0.049	-0.020	0.021	-0.085	0.083	0.003
H13	-2.220	0.520	0.756	-0.031	-0.055	0.007	-0.093	0.284	-0.173	0.007
H14	-1.398	1.381	-2.753	0.033	-0.016	0.013	0.046	-0.010	0.279	-0.003
H15	-1.719	2.894	-1.919	-0.011	-0.037	-0.003	0.211	0.048	0.086	0.002
H16	-0.055	2.403	-2.306	0.004	-0.026	0.004	0.508	0.256	0.109	0.002
H17	-0.512	-0.582	-1.293	-0.018	-0.043	0.085	-0.883	-0.996	-1.165	0.020
H18	0.840	0.536	-1.325	-0.017	-0.061	0.027	0.455	0.469	-0.995	0.032
H19	-0.439	-0.599	1.107	-0.020	0.008	-0.031	0.731	0.019	-0.099	0.006
H20	1.572	0.362	2.317	0.005	0.011	0.041	-0.122	0.222	-0.938	0.018
H21	2.058	1.170	0.713	0.033	0.006	-0.067	-0.889	-0.493	0.971	0.049
H22	-0.104	2.107	0.966	0.046	-0.011	0.012	-1.425	0.756	-2.265	0.051
H23	2.363	-1.231	-0.292	0.116	0.018	-0.061	-2.430	0.065	1.242	0.178
H24	-0.326	-2.823	0.135	0.019	0.057	-0.010	1.084	-0.196	0.362	-0.003
H25	1.191	-3.461	-0.522	-0.016	0.026	0.065	1.339	-1.551	-1.766	0.088
H26	2.424	-2.960	1.605	0.011	0.012	0.045	0.630	0.163	-0.192	0.000
H27	0.910	-2.344	2.226	0.053	0.025	-0.060	-0.875	0.360	1.389	0.060

Sum of the work: 1.040 eV. Energy above the relaxed shape: 1.054 eV

## COOCC(F)(F)F

atom	x (Å)	y (Å)	z (Å)	dx (Å)	dy (Å)	dz (Å)	Fx (eV/Å)	Fy (eV/Å)	Fz (eV/Å)	work (eV)
C1	1.946	0.120	-0.815	0.022	0.016	0.033	0.351	-3.613	-5.129	0.110
O2	0.741	-0.802	-1.051	-0.009	-0.147	0.012	2.082	2.095	2.509	0.148
O3	0.313	-0.976	0.498	-0.009	0.105	0.233	-1.460	-1.032	-4.125	0.528
C4	-1.152	-0.833	0.282	-0.106	-0.044	-0.056	17.759	6.796	31.580	1.975
C5	-1.265	0.724	0.816	0.059	0.071	0.102	-3.897	-3.202	-3.579	0.411
F6	-0.971	1.576	-0.161	-0.096	0.052	0.029	0.838	0.264	0.549	0.025
F7	-2.692	0.810	0.865	-0.046	-0.023	0.035	1.597	0.654	1.248	0.022
F8	-0.660	1.016	1.919	0.105	0.046	0.036	-0.330	0.187	0.181	0.010
H9	2.353	0.529	-1.842	0.088	0.164	0.005	-1.113	-1.293	1.605	0.151
H10	2.708	-0.480	-0.373	0.026	0.013	-0.031	0.449	-0.399	0.319	0.002
H11	1.774	0.939	-0.289	0.066	-0.067	-0.013	-1.594	3.246	2.593	0.178
H12	-1.561	-0.933	-0.355	-0.010	0.084	0.245	-15.028	-4.252	-26.527	3.353
H13	-1.576	-1.415	1.162	-0.132	0.000	0.027	0.344	0.550	-1.224	0.039

Sum of the work: 6.953 eV. Energy above the relaxed shape: 5.603 eV